**Computed geometry and vibrations (isolated molecules, Å, at the energy minimum)**

**O=C(O)/C(=N/O)c1snnc1O, C4H3N3O4S**

15
O=C(O)/C(=N/O)c1snnc1O
C 0.409 -0.638 0.329
O 0.035 0.178 2.630
N 1.619 -2.532 1.320
H -1.249 1.866 -1.916
C 0.499 -0.661 1.726
H 0.272 -0.761 -3.332
O 0.388 -0.853 -2.382
O -1.077 1.873 1.049
H -0.433 0.907 2.171
N -0.253 0.242 -1.863
N 1.180 -1.732 2.229
C -0.220 0.309 -0.572
C -0.950 1.552 -0.108
S 1.241 -2.048 -0.210
O -1.461 2.298 -1.071

Vibrational wavenumbers, cm⁻¹: 31, 64, 160, 226, 247, 251, 286, 286, 359, 410, 473, 493, 522, 574, 608, 689, 712, 715, 735, 737, 795, 822, 848, 945, 1073, 1083, 1172, 1256, 1316, 1353, 1389, 1430, 1520, 1548, 1634, 1808, 3402, 3635, 3815
Zero-point energy: 236 kJ/mol
Entropy at 298.15 K (vibrations below 60 cm^-1 counted as 60): 417.2 J/(mol K)
Rotational constants (GHz): 1.276, 0.766, 0.479

**O=C(O)/C(=N\O)c1snnc1O, C4H3N3O4S**

15
O=C(O)/C(=N\O)c1snnc1O
H -1.005 3.009 -0.436
S 0.740 -2.484 0.238
N 1.561 -1.511 2.362
N -0.357 1.304 -0.021
H -1.397 1.201 -2.272
O 0.955 0.706 2.286
C -0.246 0.086 -0.440
O -1.343 0.301 -2.626
C 0.431 -0.823 0.462
N 1.510 -2.622 1.698
O -0.566 -1.663 -1.980
C 0.967 -0.489 1.700
C -0.739 -0.496 -1.757
O -1.005 2.169 -0.900
H 0.495 1.313 1.685

Vibrational wavenumbers, cm⁻¹: 31, 63, 132, 165, 235, 265, 269, 321, 367, 373, 423, 451, 489, 554, 583, 626, 634, 669, 694, 736, 765, 806, 837, 937, 1024, 1104, 1186, 1272, 1295, 1350, 1392, 1454, 1504, 1552, 1623, 1816, 3628, 3674, 3844
Zero-point energy: 234 kJ/mol
Entropy at 298.15 K (vibrations below 60 cm^-1 counted as 60): 424.8 J/(mol K)
Rotational constants (GHz): 1.396, 0.701, 0.467

**N[C@]12CCCCC[C@]1(COc1cncnn1)[C@@H](F)NCN2, C13H21FN6O**

42
N[C@]12CCCCC[C@]1(COc1cncnn1)[C@@H](F)NCN2
N 2.326 -0.645 1.358
C 0.446 0.033 -0.067
C -2.605 2.271 -2.553
H 2.603 -2.071 -1.146
N -3.170 3.362 -0.157
C 0.850 -3.213 0.479
H -2.361 1.810 -3.502
N 0.255 0.035 2.369
N 0.246 2.161 1.287
H -0.354 -2.780 -1.276
H -4.053 4.833 -1.253
H 2.617 -1.082 2.225
H 0.538 -2.429 2.430
C -3.515 3.898 -1.307
F 0.499 2.249 -0.980
H 0.945 -3.914 -1.528
H 0.352 -4.145 0.753
H 1.915 1.562 0.263
H -0.780 -2.097 1.346
H 1.913 -3.372 0.684
C 0.859 -0.699 1.260
N -3.262 3.402 -2.539
H -1.612 0.225 0.621
C 1.605 -1.888 -1.557
C 1.200 -0.421 -1.338
C -2.214 1.661 -1.341
H -0.767 2.159 1.200
C 0.688 -2.983 -1.020
H 0.154 1.866 3.340
C 0.650 1.440 2.471
H 2.108 0.179 -1.421
C 0.308 -2.129 1.401
H 1.719 -2.018 -2.635
H 2.759 -1.169 0.609
H 0.576 -0.108 -2.174
C -1.071 -0.136 -0.247
C 0.832 1.519 0.151
H 0.431 -0.454 3.238
H 1.731 1.562 2.582
O -1.557 0.505 -1.442
N -2.492 2.199 -0.177
H -1.312 -1.181 -0.404

Vibrational wavenumbers, cm⁻¹: 43, 45, 66, 103, 134, 150, 180, 186, 201, 216, 236, 247, 274, 296, 310, 315, 334, 355, 376, 386, 401, 427, 461, 481, 499, 511, 538, 556, 571, 591, 618, 632, 640, 752, 757, 770, 800, 815, 830, 843, 856, 895, 919, 922, 928, 942, 957, 974, 978, 1011, 1024, 1031, 1045, 1061, 1073, 1091, 1093, 1104, 1121, 1141, 1157, 1165, 1180, 1189, 1198, 1228, 1238, 1243, 1253, 1281, 1293, 1306, 1320, 1325, 1335, 1353, 1369, 1382, 1384, 1394, 1398, 1404, 1409, 1418, 1424, 1428, 1462, 1479, 1489, 1494, 1499, 1507, 1516, 1517, 1526, 1531, 1571, 1624, 1646, 3006, 3010, 3021, 3024, 3033, 3045, 3060, 3066, 3075, 3085, 3090, 3102, 3112, 3120, 3178, 3186, 3218, 3472, 3487, 3516, 3584
Zero-point energy: 942 kJ/mol
Entropy at 298.15 K (vibrations below 60 cm^-1 counted as 60): 558.3 J/(mol K)
Rotational constants (GHz): 0.600, 0.230, 0.199

**N[C@]12CCCCC[C@@]1(COc1cncnn1)[C@H](F)NCN2, C13H21FN6O**

42
N[C@]12CCCCC[C@@]1(COc1cncnn1)[C@H](F)NCN2
H 3.292 -1.758 0.408
C 0.568 0.903 1.038
N -1.574 2.425 -4.352
C 1.579 -2.623 1.141
C -1.851 0.120 2.281
C 0.783 3.092 -3.234
H -0.519 -0.742 3.723
H -1.493 -3.066 -0.167
N 0.392 3.774 -4.281
H 1.493 1.396 0.734
H 2.349 0.050 -0.696
H -0.211 1.646 0.859
C -0.509 -1.451 0.608
H -2.176 -1.946 1.795
N 0.312 -2.119 1.629
C -0.020 2.046 -2.729
H -2.762 0.014 2.873
F 1.599 -1.596 -1.541
H 2.112 -3.080 1.972
C -0.657 0.217 3.223
H -1.156 3.928 -5.660
H 1.462 -3.381 0.352
C 0.336 -0.268 0.043
H -0.472 -0.435 -1.982
C 1.725 -0.779 -0.373
H -2.553 -0.847 0.495
H -0.905 0.942 4.000
O 0.435 1.395 -1.659
C 0.661 0.634 2.539
H 1.429 -0.111 2.722
N -0.919 -2.307 -0.511
H 1.010 1.567 2.987
C -0.369 0.293 -1.188
H -0.126 -2.697 -1.002
C -1.827 -1.040 1.284
C -0.798 3.390 -4.795
H -1.965 1.061 1.742
H -0.225 -2.882 2.022
N -1.171 1.723 -3.275
H 1.726 3.338 -2.762
N 2.355 -1.488 0.666
H -1.361 0.662 -0.928

Vibrational wavenumbers, cm⁻¹: 23, 39, 67, 81, 121, 148, 171, 177, 197, 216, 224, 241, 268, 290, 303, 322, 346, 366, 381, 401, 403, 454, 476, 484, 492, 521, 545, 559, 582, 614, 626, 638, 679, 705, 741, 772, 784, 798, 826, 842, 847, 867, 877, 919, 920, 936, 957, 971, 979, 983, 1008, 1031, 1039, 1044, 1077, 1093, 1104, 1110, 1116, 1145, 1162, 1163, 1176, 1182, 1208, 1224, 1237, 1244, 1258, 1271, 1280, 1296, 1306, 1319, 1334, 1337, 1367, 1370, 1384, 1391, 1396, 1398, 1406, 1415, 1418, 1450, 1466, 1478, 1483, 1492, 1502, 1506, 1507, 1518, 1527, 1544, 1565, 1623, 1650, 2934, 2995, 3028, 3038, 3042, 3054, 3068, 3076, 3081, 3087, 3093, 3093, 3120, 3132, 3178, 3181, 3218, 3501, 3516, 3566, 3602
Zero-point energy: 941 kJ/mol
Entropy at 298.15 K (vibrations below 60 cm^-1 counted as 60): 563.0 J/(mol K)
Rotational constants (GHz): 0.584, 0.191, 0.178

**N[C@]12CCCCC[C@@]1(COc1cncnn1)[C@@H](F)NCN2, C13H21FN6O**

42
N[C@]12CCCCC[C@@]1(COc1cncnn1)[C@@H](F)NCN2
C -1.731 0.255 0.026
N -1.534 1.473 0.803
H -2.931 -0.282 -1.535
H 1.058 -1.878 0.386
C -1.603 1.015 -2.298
H -2.452 1.843 1.022
C -0.326 -0.952 -1.705
H 0.913 1.005 0.825
N 4.125 2.824 -0.379
H -3.435 -1.141 2.743
N -2.455 0.558 -1.230
C -2.699 -0.651 0.809
H -2.351 0.233 2.735
F -1.345 -1.955 -1.792
H 4.338 -0.818 -1.351
C -1.366 -1.668 2.770
C 4.299 0.228 -1.076
C 0.045 -1.579 0.659
O 2.009 0.028 -0.628
N 5.392 0.946 -1.127
C -0.323 -0.411 -0.270
H 0.593 1.497 -0.839
H -3.686 -0.215 0.632
H 6.117 2.866 -0.794
H -2.208 1.211 -3.181
H -2.709 -1.639 0.346
N -0.532 0.069 -2.649
C 3.084 0.817 -0.663
N 3.001 2.084 -0.324
H 0.756 -1.907 2.653
C -2.502 -0.763 2.319
H -1.301 -1.631 3.859
H -0.616 -0.300 -3.583
H -0.594 -2.430 0.424
C 0.784 0.645 -0.191
H 0.590 -1.492 -1.925
C 5.238 2.240 -0.766
H -1.599 -2.704 2.506
H -1.158 1.966 -1.997
H 0.216 -0.264 2.384
H -1.087 2.186 0.239
C -0.015 -1.308 2.165

Vibrational wavenumbers, cm⁻¹: 22, 41, 69, 79, 127, 137, 172, 188, 207, 215, 241, 262, 268, 298, 315, 320, 338, 350, 360, 385, 402, 432, 443, 465, 496, 515, 544, 546, 580, 597, 626, 633, 664, 712, 754, 772, 807, 829, 839, 858, 866, 873, 898, 913, 920, 940, 952, 972, 980, 987, 1008, 1030, 1040, 1049, 1050, 1090, 1092, 1100, 1120, 1139, 1143, 1160, 1181, 1186, 1190, 1216, 1238, 1250, 1266, 1276, 1301, 1308, 1315, 1328, 1338, 1350, 1373, 1377, 1389, 1393, 1401, 1402, 1408, 1416, 1417, 1437, 1465, 1484, 1491, 1492, 1494, 1500, 1514, 1518, 1522, 1527, 1566, 1624, 1674, 3014, 3027, 3036, 3037, 3042, 3053, 3066, 3081, 3083, 3088, 3094, 3099, 3105, 3120, 3146, 3182, 3218, 3484, 3519, 3562, 3587
Zero-point energy: 942 kJ/mol
Entropy at 298.15 K (vibrations below 60 cm^-1 counted as 60): 562.8 J/(mol K)
Rotational constants (GHz): 0.546, 0.198, 0.180

**C#CNS(=O)(=O)c1ccc(CN)cc1, C9H10N2O2S**

24
C#CNS(=O)(=O)c1ccc(CN)cc1
H 0.062 -3.016 -2.065
H -1.944 -2.157 -3.116
C 1.890 1.891 2.542
H -1.405 2.027 -0.483
C -0.799 0.195 -1.440
H 0.936 -1.743 -2.900
C -0.238 -1.071 -1.264
N -1.055 -1.812 -3.455
C -0.023 -1.990 -2.440
C -0.554 0.633 0.905
C -0.958 1.051 -0.360
C -0.002 -0.628 1.105
N 0.733 2.555 2.323
C 2.902 1.275 2.752
H -0.827 -2.345 -4.283
S -0.713 1.725 2.267
O -0.777 0.950 3.455
H 3.799 0.750 2.963
O -1.665 2.734 1.945
H 0.283 -0.938 2.099
H 0.566 -2.461 0.159
H 0.761 3.352 1.704
H -1.119 0.493 -2.427
C 0.149 -1.473 0.013

Vibrational wavenumbers, cm⁻¹: 30, 46, 48, 89, 124, 144, 184, 243, 258, 281, 313, 347, 398, 412, 425, 435, 453, 459, 515, 534, 575, 608, 640, 674, 686, 729, 805, 829, 843, 864, 868, 979, 998, 1006, 1037, 1077, 1105, 1120, 1127, 1181, 1196, 1213, 1234, 1297, 1328, 1351, 1369, 1418, 1442, 1451, 1509, 1533, 1621, 1649, 1663, 2209, 2999, 3057, 3180, 3202, 3216, 3218, 3472, 3507, 3584, 3598
Zero-point energy: 479 kJ/mol
Entropy at 298.15 K (vibrations below 60 cm^-1 counted as 60): 490.2 J/(mol K)
Rotational constants (GHz): 1.262, 0.355, 0.315